A distorted molecule: computed positions (Å) and forces (eV/Å, ±0.009); atoms in the order of the SMILES, hydrogens last

C#CC[C@@H](Cl)CCC(C)(C)C

Energy above the relaxed shape: 9.136 eV

atom x y z Fx Fy Fz
C1 -2.186 2.168 2.140 0.177 0.786 5.646
C2 -1.968 2.281 0.975 -0.505 0.874 -1.436
C3 -2.033 2.362 -0.442 -1.973 -9.722 9.584
C4 -2.296 0.545 -0.870 0.883 7.803 -2.230
Cl5 -2.342 0.675 -2.658 0.727 -0.606 -0.058
C6 -1.390 -0.221 -0.202 6.740 -0.541 -7.023
C7 0.149 -0.012 -0.488 2.373 6.398 -0.413
C8 1.297 -0.862 -0.029 1.814 -2.859 1.079
C9 1.126 -2.297 -0.659 1.432 -0.948 -1.715
C10 2.796 -0.274 -0.295 -2.756 -5.144 -5.844
C11 1.321 -1.085 1.484 -8.210 8.273 -2.358
H12 -2.174 2.378 3.299 -0.150 -0.876 -3.221
H13 -2.779 2.671 -0.824 -9.429 4.723 -4.659
H14 -1.252 2.450 -0.841 11.248 1.900 -6.017
H15 -3.242 0.339 -0.710 -4.518 -0.810 1.481
H16 -1.349 -0.364 0.704 -1.197 -0.816 9.388
H17 -1.391 -1.103 -0.659 -1.039 -4.597 -1.464
H18 0.461 1.051 0.062 -0.976 -2.042 -1.089
H19 0.465 0.294 -1.550 -1.264 -0.705 0.991
H20 0.079 -2.780 -0.303 2.606 0.895 -1.183
H21 1.308 -2.201 -1.860 -1.287 -0.234 2.609
H22 2.070 -3.009 -0.450 -2.290 1.383 0.246
H23 2.747 -0.125 -1.619 0.802 -0.927 3.494
H24 3.576 -1.044 0.056 -1.118 1.788 -0.605
H25 2.792 0.697 -0.101 0.708 3.978 1.972
H26 1.947 -1.681 1.793 6.566 -5.847 3.086
H27 0.310 -1.405 1.758 0.115 -0.435 0.282
H28 1.344 -0.036 1.981 0.520 -1.695 -0.539

Bond to hydrogen, length, relaxed length, force on H away from its neighbour:
C1–H12 1.178 1.062 -3.327
C3–H13 0.893 1.089 11.501
C3–H14 0.881 1.091 12.880
C4–H15 0.981 1.088 4.767
C6–H16 0.918 1.092 9.338
C6–H17 0.993 1.090 4.756
C7–H18 1.237 1.093 -2.485
C7–H19 1.149 1.093 -1.451
C9–H20 1.207 1.090 -2.968
C9–H21 1.218 1.091 -2.782
C9–H22 1.201 1.091 -2.578
C10–H23 1.333 1.091 -3.603
C10–H24 1.151 1.091 -2.139
C10–H25 0.990 1.091 4.284
C11–H26 0.918 1.091 9.313
C11–H27 1.095 1.090 0.091
C11–H28 1.161 1.091 -1.752